## Electron affinities of radicals, calculated (gas phase, 298.15 K, machine-learned potential, ±0.03 eV)

radical: anion, electron affinity (eV)
[NH]C12CCCC1(NC1CCNC1)CCC2: [NH-]C12CCCC1(NC1CCNC1)CCC2, 1.286
NC12CCCC1([N]C1CCNC1)CCC2: NC12CCCC1([N-]C1CCNC1)CCC2, 1.227
NC12CCCC1(NC1CC[N]C1)CCC2: NC12CCCC1(NC1CC[N-]C1)CCC2, 0.861